Isomers (computed, gas phase, 298.15 K):

**C9H12O4 (±2 kJ/mol)**

isomer: enthalpy above the lowest of these (kJ/mol)
C#CC[C@@H](O)CC(=O)CCC(=O)O: 0.0
C#CC[C@@H](O)CC(=O)CC(=O)OC: 58.1

**C11H16BrN3O3 (±1.2 kJ/mol)**

CN/C(O)=C(\Br)c1ccc(OCOC)c(NC)n1: 0.0
CN/C(O)=C(/Br)c1ccc(OCOC)c(NC)n1: 21.4